## Computed geometry (isolated molecules, Å, at the energy minimum)

23
C7H10F3NO2
H 2.16 1.07 0.40
H 0.03 1.23 -1.79
H -1.96 -1.74 0.64
O -0.84 -1.18 -1.37
H -1.12 1.23 2.28
H 1.48 0.22 -1.79
H 0.74 2.82 1.56
H -1.83 -1.18 2.19
O 0.58 -1.13 0.55
C 1.36 1.60 -0.12
H -0.51 2.55 0.36
C -0.32 -2.33 -1.83
C -0.06 -0.41 -0.47
C 0.72 0.67 -1.15
F 0.98 -2.23 -2.12
H 1.80 2.45 -0.62
C -0.24 0.91 1.73
F -0.46 -3.34 -0.97
F -0.96 -2.66 -2.94
C 0.32 2.07 0.89
H 0.51 0.59 2.46
C -0.60 -0.28 0.88
N -1.80 -0.93 1.22

Structure: N[C@]12CCCC[C@@]1(OC(F)(F)F)O2

26
C7H8N8O2S
C 1.41 0.39 1.65
C 0.06 -1.28 0.63
H 3.28 0.35 -1.91
H -2.98 -0.33 0.36
N 1.48 1.18 -1.38
H -1.53 -2.50 0.16
S -1.32 1.89 0.06
N 1.67 -0.54 -2.78
H 1.56 1.34 2.13
N 2.28 0.34 -2.03
N 2.42 -1.50 0.79
C 1.24 -1.98 0.40
C -2.12 -0.61 0.97
N -0.93 1.22 -1.39
H -1.71 0.76 -1.84
N -1.24 -1.54 0.25
N 0.39 -0.32 -2.63
O -0.32 2.85 0.40
H 1.27 -2.93 -0.11
C -1.20 0.58 1.29
H -1.47 1.08 2.21
C 0.16 -0.05 1.27
N 2.52 -0.33 1.42
C 0.30 0.73 -1.77
O -2.70 2.23 -0.07
H -2.49 -1.05 1.90

Structure: O=S(=O)(Nc1nn[nH]n1)[C@H]1CNc2cnncc21

14
C4H5F3OS
C 0.34 1.29 1.40
F -0.56 -1.41 -2.51
H 0.89 -1.64 -0.42
F -1.41 -2.60 -0.94
C 0.97 0.05 0.87
C -1.33 -1.36 -1.42
H -0.69 1.39 1.08
O -0.86 -0.49 -0.51
F -2.53 -0.96 -1.78
H 1.97 -0.20 1.20
C 0.41 -0.76 -0.02
S 1.28 2.78 0.95
H 0.36 1.29 2.49
H 1.15 2.64 -0.37

Structure: FC(F)(F)O/C=C\CS

30
C14H14O2
O -1.53 0.31 -0.47
C 2.28 -0.06 1.22
H -0.78 -1.76 -2.89
H -2.45 2.67 0.15
H 1.38 -2.08 -1.95
C -4.03 1.25 0.78
H 5.88 -0.63 2.48
C -2.69 0.30 -1.20
C 3.22 -0.91 0.64
C -2.56 -0.53 -2.26
C -0.65 -0.53 -1.10
C 0.67 -0.66 -0.49
C -3.49 2.42 0.02
H 4.22 -0.62 3.12
H 2.51 0.51 2.10
H -4.66 1.12 -1.34
H -3.35 0.72 1.43
H -4.14 3.26 -0.17
C 4.85 -0.36 2.26
C -3.79 1.13 -0.70
O 4.48 -1.10 1.12
H 4.79 0.71 2.08
C 1.01 0.06 0.65
C 2.88 -1.63 -0.50
H -5.06 1.29 1.12
H 0.29 0.72 1.10
H -3.32 -0.73 -3.00
C -1.24 -1.07 -2.20
H 3.63 -2.29 -0.93
C 1.63 -1.51 -1.06

Structure: COc1ccc(-c2ccc(C3CC3)o2)cc1